Distorted molecules, computed positions (bohr), displacements from the relaxed shape (bohr), forces (hartree/bohr, ±0.00018) and work on the way back, half of force times distance (hartree). Atoms in the order of the SMILES, hydrogens last

C[C@@](O)(C#N)CCO:

atom	x (bohr)	y (bohr)	z (bohr)	dx (bohr)	dy (bohr)	dz (bohr)	Fx (hartree/bohr)	Fy (hartree/bohr)	Fz (hartree/bohr)	work (hartree)
C1	3.485	0.926	1.666	-0.048	-0.041	-0.150	-0.0996	0.1955	0.1346	0.0117
C2	0.575	0.403	1.468	-0.215	-0.011	0.290	0.1049	-0.0453	-0.0519	0.0186
O3	-0.167	-1.632	3.174	-0.100	-0.248	0.225	0.0187	0.0569	-0.0302	0.0114
C4	-0.662	2.745	1.263	0.042	-0.039	-0.169	-0.1574	0.1655	0.0635	0.0119
N5	-2.214	4.633	1.702	-0.320	0.018	0.147	0.1267	-0.1474	-0.0427	0.0247
C6	0.758	-0.788	-1.702	0.230	-0.230	-0.160	0.0051	0.0957	0.0577	0.0150
C7	-1.808	-0.604	-2.394	0.365	0.215	0.054	-0.1089	-0.0875	-0.0756	0.0313
O8	-3.563	-2.788	-0.556	-0.111	-0.247	0.248	0.3613	-0.0147	0.0788	0.0085
H9	4.349	2.680	0.849	0.073	0.210	0.222	-0.0255	-0.0129	-0.0097	0.0034
H10	4.561	-0.382	1.262	-0.071	0.365	-0.267	0.1022	-0.1424	-0.0281	0.0259
H11	3.750	1.905	4.056	0.068	0.376	0.269	-0.0009	-0.0442	-0.0643	0.0170
H12	-1.426	-2.240	2.054	0.183	-0.144	-0.227	-0.0316	-0.0268	0.0019	0.0012
H13	1.749	0.661	-3.021	0.234	-0.065	-0.205	-0.0067	-0.0246	0.0292	0.0030
H14	1.743	-2.467	-1.388	0.268	-0.079	0.222	0.0052	-0.0315	-0.0079	-0.0011
H15	-1.955	-1.447	-4.557	0.235	0.088	-0.175	-0.0074	0.0172	0.0527	0.0047
H16	-3.128	1.085	-2.348	-0.018	0.065	0.070	0.0334	-0.0143	0.0091	0.0004
H17	-4.923	-2.522	-1.072	0.307	-0.064	0.063	-0.3195	0.0609	-0.1172	0.0547

Sum of the work: 0.2423 hartree. Energy above the relaxed shape: 0.2689 hartree

O=C(O)CNc1ccc([N+](=O)[O-])cc1:

atom	x (bohr)	y (bohr)	z (bohr)	dx (bohr)	dy (bohr)	dz (bohr)	Fx (hartree/bohr)	Fy (hartree/bohr)	Fz (hartree/bohr)	work (hartree)
O1	-0.487	7.769	0.728	-0.028	0.044	-0.010	0.0172	-0.0198	0.0285	0.0008
C2	0.404	6.518	2.482	0.021	0.016	0.025	-0.0314	0.0055	-0.0513	0.0009
O3	1.285	7.504	4.562	-0.050	-0.009	-0.013	0.0128	-0.0065	0.0227	0.0004
C4	0.529	3.649	2.473	-0.011	-0.013	-0.034	-0.0035	0.0222	0.0051	0.0002
N5	-0.820	2.707	0.355	-0.054	0.033	0.003	0.0033	-0.0285	-0.0032	0.0006
C6	-0.534	0.187	-0.414	-0.014	-0.019	-0.018	0.0045	0.0180	0.0251	0.0004
C7	-1.489	-0.552	-2.739	-0.059	-0.021	0.042	-0.0035	0.0284	-0.0009	0.0002
C8	-1.283	-2.984	-3.499	-0.023	0.026	0.067	-0.0048	-0.0229	-0.0224	0.0010
C9	-0.190	-4.748	-1.937	-0.015	0.040	0.024	0.0075	-0.0213	0.0033	0.0004
N10	0.032	-7.486	-2.817	0.026	-0.077	-0.035	0.0018	0.0718	0.0613	0.0038
O11	0.930	-8.908	-1.285	-0.019	0.027	0.037	0.0121	-0.0270	0.0072	0.0003
O12	-0.804	-7.921	-4.820	-0.008	0.015	0.066	-0.0191	-0.0272	-0.0628	0.0022
C13	0.713	-4.109	0.440	-0.022	0.009	0.042	-0.0018	-0.0030	-0.0217	0.0004
C14	0.604	-1.628	1.190	0.037	-0.004	0.007	-0.0082	0.0123	0.0004	0.0002
H15	1.205	9.296	4.434	-0.011	-0.029	0.036	-0.0019	0.0143	-0.0025	0.0002
H16	2.523	3.209	2.510	-0.025	0.055	-0.025	0.0097	-0.0071	-0.0020	0.0003
H17	-0.266	3.034	4.258	0.007	0.032	-0.029	-0.0017	-0.0042	0.0044	0.0001
H18	-1.215	3.985	-0.975	-0.014	0.014	-0.007	-0.0007	0.0059	-0.0053	-0.0001
H19	-2.347	0.887	-3.938	-0.074	0.017	0.068	0.0013	-0.0058	0.0018	0.0000
H20	-1.970	-3.553	-5.338	-0.022	0.040	0.056	0.0004	-0.0010	0.0013	0.0000
H21	1.559	-5.558	1.528	-0.004	-0.013	-0.067	0.0057	-0.0084	0.0122	0.0004
H22	1.292	-1.160	3.052	0.029	-0.044	0.019	0.0003	0.0043	-0.0010	0.0001

Sum of the work: 0.0131 hartree. Energy above the relaxed shape: 0.0131 hartree